**Bond strengths of Clc1cc(Br)cc(-c2ccccc2)c1, computed (isolated molecules, 298.15 K, from a machine-learned potential, ±0.6 kcal/mol)**

{"bond": "C-Cl", "radicals_formed": "chlorine atom ([Cl]) + Brc1c[c]cc(-c2ccccc2)c1", "bond_dissociation_enthalpy_kcal_per_mol": 96.3}
{"bond": "C-Br", "radicals_formed": "Clc1c[c]cc(-c2ccccc2)c1 + bromine atom ([Br])", "bond_dissociation_enthalpy_kcal_per_mol": 81.7}
{"bond": "C-C", "radicals_formed": "Clc1c[c]cc(Br)c1 + phenyl radical ([c]1ccccc1)", "bond_dissociation_enthalpy_kcal_per_mol": 118.4}
{"bond": "C-H", "radicals_formed": "Clc1[c]c(Br)cc(-c2ccccc2)c1 + hydrogen atom ([H])", "bond_dissociation_enthalpy_kcal_per_mol": 116.1}
{"bond": "C-H", "radicals_formed": "Clc1cc(Br)[c]c(-c2ccccc2)c1 + hydrogen atom ([H])", "bond_dissociation_enthalpy_kcal_per_mol": 114.5}
{"bond": "C-H", "radicals_formed": "Clc1cc(Br)cc(-c2[c]cccc2)c1 + hydrogen atom ([H])", "bond_dissociation_enthalpy_kcal_per_mol": 112.7}
{"bond": "C-H", "radicals_formed": "Clc1cc(Br)cc(-c2c[c]ccc2)c1 + hydrogen atom ([H])", "bond_dissociation_enthalpy_kcal_per_mol": 112.8}
{"bond": "C-H", "radicals_formed": "Clc1cc(Br)cc(-c2cc[c]cc2)c1 + hydrogen atom ([H])", "bond_dissociation_enthalpy_kcal_per_mol": 113.1}
{"bond": "C-H", "radicals_formed": "Clc1[c]c(-c2ccccc2)cc(Br)c1 + hydrogen atom ([H])", "bond_dissociation_enthalpy_kcal_per_mol": 114.9}